A distorted molecule: computed positions (Å) and forces (kcal/mol/Å, ±0.2); atoms in the order of the SMILES, hydrogens last

**C=COC(=O)CCF**

Energy above the relaxed shape: 61.6 kcal/mol

atom	x (Å)	y (Å)	z (Å)	Fx (kcal/mol/Å)	Fy (kcal/mol/Å)	Fz (kcal/mol/Å)
C1	0.692	2.529	-2.002	-117.2	86.9	69.6
C2	0.772	1.356	-1.494	-36.3	-28.1	49.4
O3	-0.157	0.945	-0.419	31.5	59.6	-48.0
C4	0.105	-0.269	0.112	81.2	100.9	-165.7
O5	0.932	-0.884	-0.408	99.9	-95.0	-25.8
C6	-0.771	-0.598	0.993	-145.0	-92.4	186.9
C7	-0.558	-2.029	1.640	19.4	-31.7	-83.4
F8	-1.507	-2.216	2.583	-3.4	-3.7	9.8
H9	-0.129	3.254	-1.565	36.7	-34.2	-20.6
H10	1.253	2.988	-2.698	49.0	15.5	-53.4
H11	1.525	0.768	-1.890	20.6	-48.2	4.5
H12	-1.766	-0.488	0.552	0.4	-2.6	9.2
H13	-0.664	0.134	1.790	-13.0	1.6	10.0
H14	0.482	-2.129	2.040	-23.3	4.5	-0.3
H15	-0.625	-2.973	0.753	-0.6	66.8	57.8